# Tautomeric equilibria (calculated, isolated molecules, 298.15 K, machine-learned potential, ±2 kJ/mol)

tautomer A,tautomer B,ΔH (A to B) (kJ/mol),ΔG (A to B) (kJ/mol),B at equilibrium (%)
CC(=O)Nc1ccncc1[N+](=O)[O-],CC(=O)N=C1C=CN=CC1[N+](=O)[O-],162.3,158.0,<1
CC(=O)Nc1ccncc1[N+](=O)[O-],C=C(O)N=C1C=CN=CC1[N+](=O)[O-],224.3,226.5,<1
CC(=O)Nc1ccncc1[N+](=O)[O-],C=C(O)N=c1cc[nH]cc1[N+](=O)[O-],168.0,169.3,<1
CC(=O)Nc1ccncc1[N+](=O)[O-],CC(O)=Nc1ccncc1[N+](=O)[O-],53.0,53.6,<1
O=C1CC1OC(F)(F)F,OC1=CC1OC(F)(F)F,43.8,43.4,<1
O=C1CC1OC(F)(F)F,OC1=C(OC(F)(F)F)C1,98.5,95.7,<1